**Deprotonation enthalpies of CC(=O)Cc1cccnc1 (3-(2-oxopropyl)pyridine) (computed, gas phase, 298.15 K, from a machine-learned potential, ±2 kJ/mol)**

ion formed	atom	deprotonation enthalpy (kJ/mol)
CC(=O)[CH-]c1cccnc1	C	1451
[CH2-]C(=O)Cc1cccnc1	C	1502